Torsional energies, calculated (gas phase, the rest relaxed at each angle, atoms numbered as in the SMILES, hydrogens last, from a machine-learned potential, ±0.004 eV):

**CC(=O)c1cncs1**

C1-C2-C4-C5 angle (degrees),torsional energy (eV)
-165,0.065
-150,0.096
-135,0.149
-120,0.216
-105,0.286
-90,0.322
-75,0.282
-60,0.199
-45,0.119
-30,0.056
-15,0.015
0,0.000
15,0.015
30,0.056
45,0.119
60,0.199
75,0.282
90,0.322
105,0.286
120,0.216
135,0.149
150,0.096
165,0.065
180,0.055

**CC(C)(C)c1ccco1**

C1-C2-C5-C6 angle (degrees),torsional energy (eV)
-165,0.072
-150,0.037
-135,0.010
-120,0.000
-105,0.010
-90,0.037
-75,0.071
-60,0.090
-45,0.073
-30,0.038
-15,0.010
0,0.000
15,0.010
30,0.038
45,0.073
60,0.090
75,0.071
90,0.037
105,0.010
120,0.000
135,0.010
150,0.037
165,0.072
180,0.091

**NCC1=CCCS1(=O)=O**

N1-C2-C3-C4 angle (degrees),torsional energy (eV)
-165,0.151
-150,0.121
-135,0.096
-120,0.055
-105,0.035
-90,0.036
-75,0.052
-60,0.065
-45,0.052
-30,0.022
-15,0.000
0,0.002
15,0.000
30,0.022
45,0.052
60,0.065
75,0.052
90,0.036
105,0.035
120,0.055
135,0.096
150,0.121
165,0.151
180,0.160

**CS[C@@H](C)O**

C1-S2-C3-C4 angle (degrees),torsional energy (eV)
-165,0.044
-150,0.163
-135,0.216
-120,0.233
-105,0.192
-90,0.115
-75,0.044
-60,0.011
-45,0.027
-30,0.082
-15,0.155
0,0.200
15,0.189
30,0.165
45,0.173
60,0.123
75,0.095
90,0.096
105,0.114
120,0.125
135,0.117
150,0.055
165,0.006
180,0.000